Calculated bond dissociation enthalpy by substituent (isolated molecules, 298.15 K, from a machine-learned potential, ±0.5 kcal/mol)

substituent	molecule	product	bond dissociation enthalpy (kcal/mol)
H	2-bromopyridine (Brc1ccccn1)	Brc1ccc[c]n1 + [H]	108.4
formyl	O=Cc1cccnc1Br	O=Cc1cc[c]nc1Br + [H]	108.5
trifluoromethyl	FC(F)(F)c1cccnc1Br	FC(F)(F)c1cc[c]nc1Br + [H]	108.7
nitro	O=[N+]([O-])c1cccnc1Br	O=[N+]([O-])c1cc[c]nc1Br + [H]	109.0
methoxy	COc1cccnc1Br	COc1cc[c]nc1Br + [H]	109.5